Conformers (calculated, isolated molecules, atoms numbered as in the SMILES, hydrogens last, from a machine-learned potential, ±0.4 kJ/mol):

C[C@H]1CC[C@@H](OC(=O)[C@@H]2CC[C@](N)(NO)NC2)CC1

conformer	shape	energy above the lowest (kJ/mol)
1	C4-C5-O6-C7 -81°; C5-O6-C7-O8 -3°; O6-C7-C9-C10 -65°; C11-C12-N13-H34 -68°; C11-C12-N14-O15 71°	0.00
2	C4-C5-O6-C7 -157°; C5-O6-C7-O8 5°; O6-C7-C9-C10 -169°; C11-C12-N13-H34 -52°; C11-C12-N14-O15 166°	0.02
3	C4-C5-O6-C7 -156°; C5-O6-C7-O8 0°; O6-C7-C9-C10 -20°; C11-C12-N13-H34 -62°; C11-C12-N14-O15 71°	8.70
4	C4-C5-O6-C7 -162°; C5-O6-C7-O8 2°; O6-C7-C9-C10 70°; C11-C12-N13-H34 -178°; C11-C12-N14-O15 170°	14.66
5	C4-C5-O6-C7 -162°; C5-O6-C7-O8 1°; O6-C7-C9-C10 143°; C11-C12-N13-H34 150°; C11-C12-N14-O15 61°	21.33

C[C@H]1CC[C@H](OC(=O)[C@@H]2CC[C@@](N)(NO)NC2)CC1

conformer	shape	energy above the lowest (kJ/mol)
1	C4-C5-O6-C7 82°; C5-O6-C7-O8 1°; O6-C7-C9-C10 -57°; C11-C12-N13-H34 165°; C11-C12-N14-O15 -173°; C1 on C2 equatorial; O6 on C5 equatorial; C7 on C9 axial; N13 on C12 equatorial; N14 on C12 axial	0.00
2	C4-C5-O6-C7 81°; C5-O6-C7-O8 1°; O6-C7-C9-C10 -148°; C11-C12-N13-H34 -153°; C11-C12-N14-O15 -68°; C1 on C2 equatorial; O6 on C5 equatorial; C7 on C9 equatorial; N13 on C12 axial; N14 on C12 equatorial; hydrogen bond O15-H···N13 2.11 Å	2.51
3	C4-C5-O6-C7 153°; C5-O6-C7-O8 -1°; O6-C7-C9-C10 -177°; C11-C12-N13-H34 174°; C11-C12-N14-O15 59°; C1 on C2 equatorial; O6 on C5 equatorial; C7 on C9 equatorial; N13 on C12 axial; N14 on C12 equatorial	8.33
4	C4-C5-O6-C7 82°; C5-O6-C7-O8 1°; O6-C7-C9-C10 62°; C11-C12-N13-H34 175°; C11-C12-N14-O15 175°; C1 on C2 equatorial; O6 on C5 equatorial; C7 on C9 equatorial; N13 on C12 axial; N14 on C12 equatorial; hydrogen bond O15-H···N16 2.13 Å	10.84
5	C4-C5-O6-C7 155°; C5-O6-C7-O8 0°; O6-C7-C9-C10 19°; C11-C12-N13-H34 -165°; C11-C12-N14-O15 57°; C1 on C2 equatorial; O6 on C5 equatorial; C7 on C9 equatorial; N13 on C12 axial; N14 on C12 equatorial	11.53

C[C@H]1CC[C@H](OC(=O)[C@@H]2CC[C@](N)(NO)NC2)CC1

conformer	shape	energy above the lowest (kJ/mol)
1	C4-C5-O6-C7 157°; C5-O6-C7-O8 1°; O6-C7-C9-C10 80°; C11-C12-N13-H34 49°; C11-C12-N14-O15 -53°	0.00
2	C4-C5-O6-C7 158°; C5-O6-C7-O8 -1°; O6-C7-C9-C10 -115°; C11-C12-N13-H34 57°; C11-C12-N14-O15 -39°; hydrogen bond O15-H···O8 2.08 Å	4.03
3	C4-C5-O6-C7 84°; C5-O6-C7-O8 2°; O6-C7-C9-C10 102°; C11-C12-N13-H34 -48°; C11-C12-N14-O15 -55°	6.28
4	C4-C5-O6-C7 81°; C5-O6-C7-O8 1°; O6-C7-C9-C10 60°; C11-C12-N13-H34 49°; C11-C12-N14-O15 79°	6.47
5	C4-C5-O6-C7 161°; C5-O6-C7-O8 -1°; O6-C7-C9-C10 74°; C11-C12-N13-H34 -180°; C11-C12-N14-O15 -179°	13.66

CSC[C@@H]1C[C@@H](/C=N\c2ccc(P(C)C)cc2C(F)F)[C@H]2CC[C@@H]12

conformer	shape	energy above the lowest (kJ/mol)
1	C1-S2-C3-C4 -174°; S2-C3-C4-C5 -173°; C5-C6-C7-N8 -106°; C7-N8-C9-C10 86°; C11-C12-P13-C14 -179°	0.00
2	C1-S2-C3-C4 74°; S2-C3-C4-C5 46°; C5-C6-C7-N8 -149°; C7-N8-C9-C10 73°; C11-C12-P13-C14 109°	2.38
3	C1-S2-C3-C4 -176°; S2-C3-C4-C5 -173°; C5-C6-C7-N8 -78°; C7-N8-C9-C10 -73°; C11-C12-P13-C14 128°	2.94
4	C1-S2-C3-C4 104°; S2-C3-C4-C5 -63°; C5-C6-C7-N8 -34°; C7-N8-C9-C10 -74°; C11-C12-P13-C14 164°	4.03
5	C1-S2-C3-C4 -70°; S2-C3-C4-C5 -64°; C5-C6-C7-N8 -141°; C7-N8-C9-C10 -90°; C11-C12-P13-C14 135°	7.26